Conformers, computed (gas phase, atoms numbered as in the SMILES, hydrogens last, from a machine-learned potential, ±0.4 kJ/mol)

**C=C(C)c1cccnc1N(C)C**

conformer: shape | energy above the lowest (kJ/mol)
1: C1-C2-C4-C5 -52°; N8-C9-N10-C11 126° | 0.00
2: C1-C2-C4-C5 -122°; N8-C9-N10-C11 7° | 7.56

**N#Cc1ccc(NOC(=O)Oc2nnnc3ccccc23)c(N)c1**

1: C5-C6-N7-O8 -101°; C6-N7-O8-C9 -124°; N7-O8-C9-O10 1°; O8-C9-O11-C12 -176°; C9-O11-C12-N13 -106°; hydrogen bond N23-H···O10 2.16 Å | 0.00
2: C5-C6-N7-O8 13°; C6-N7-O8-C9 92°; N7-O8-C9-O10 5°; O8-C9-O11-C12 -158°; C9-O11-C12-N13 50° | 5.56
3: C5-C6-N7-O8 76°; C6-N7-O8-C9 98°; N7-O8-C9-O10 0°; O8-C9-O11-C12 164°; C9-O11-C12-N13 -53°; hydrogen bond N23-H···O10 2.04 Å | 6.15
4: C5-C6-N7-O8 -108°; C6-N7-O8-C9 90°; N7-O8-C9-O10 5°; O8-C9-O11-C12 177°; C9-O11-C12-N13 -82° | 6.34
5: C5-C6-N7-O8 -19°; C6-N7-O8-C9 -114°; N7-O8-C9-O10 -4°; O8-C9-O11-C12 -16°; C9-O11-C12-N13 106°; hydrogen bond N7-H···O10 2.04 Å | 11.43

**C#CC[C@H]([C@H](O)Oc1nnsn1)[Si@@](C)(CF)[C@@H](NO)B(O)O**

1: C2-C3-C4-C5 -54°; C3-C4-C5-O6 -59°; C4-C5-O6-H28 165°; C4-C5-O7-C8 -174°; C5-O7-C8-N9 177°; hydrogen bond O6-H···N12 2.27 Å; hydrogen bond O21-H···O19 1.91 Å | 0.00
2: C2-C3-C4-C5 55°; C3-C4-C5-O6 174°; C4-C5-O6-H28 165°; C4-C5-O7-C8 -172°; C5-O7-C8-N9 -10°; hydrogen bond O6-H···N9 2.18 Å; hydrogen bond O19-H···O21 2.14 Å | 8.07
3: C2-C3-C4-C5 56°; C3-C4-C5-O6 179°; C4-C5-O6-H28 167°; C4-C5-O7-C8 -171°; C5-O7-C8-N9 -11°; hydrogen bond O6-H···N9 2.17 Å | 13.33
4: C2-C3-C4-C5 -63°; C3-C4-C5-O6 -75°; C4-C5-O6-H28 170°; C4-C5-O7-C8 -173°; C5-O7-C8-N9 -12°; hydrogen bond O6-H···N9 2.15 Å | 17.84
5: C2-C3-C4-C5 71°; C3-C4-C5-O6 -72°; C4-C5-O6-H28 168°; C4-C5-O7-C8 -76°; C5-O7-C8-N9 175°; hydrogen bond O19-H···N9 2.12 Å | 19.45

**C#CC[C@H]([C@@H](O)Oc1nnsn1)[Si@](C)(CF)[C@H](NO)B(O)O**

1: C2-C3-C4-C5 -176°; C3-C4-C5-O6 -61°; C4-C5-O6-H28 -169°; C4-C5-O7-C8 173°; C5-O7-C8-N9 9°; hydrogen bond O6-H···N9 2.12 Å | 0.00
2: C2-C3-C4-C5 82°; C3-C4-C5-O6 -54°; C4-C5-O6-H28 -168°; C4-C5-O7-C8 173°; C5-O7-C8-N9 6°; hydrogen bond O6-H···N9 2.16 Å | 13.92
3: C2-C3-C4-C5 55°; C3-C4-C5-O6 152°; C4-C5-O6-H28 -174°; C4-C5-O7-C8 180°; C5-O7-C8-N9 5°; hydrogen bond O6-H···N9 2.09 Å | 25.51
4: C2-C3-C4-C5 53°; C3-C4-C5-O6 -73°; C4-C5-O6-H28 53°; C4-C5-O7-C8 166°; C5-O7-C8-N9 -15° | 31.19

**O[C@H](NC[C@H]1CCO[C@@H]2[C@H]3CCC[C@@H]3N[C@H]12)c1ccccn1**

1: H23-O1-C2-N3 137°; O1-C2-N3-C4 68°; C2-N3-C4-C5 -77°; N3-C4-C5-C6 178°; O1-C2-C17-C18 167°; C4 on C5 equatorial; C10 on C9 axial; N15 on C16 equatorial; hydrogen bond O1-H···N22 1.93 Å; hydrogen bond N15-H···O1 2.13 Å | 0.00
2: H23-O1-C2-N3 119°; O1-C2-N3-C4 60°; C2-N3-C4-C5 -175°; N3-C4-C5-C6 -173°; O1-C2-C17-C18 -178°; hydrogen bond O1-H···N22 1.95 Å | 1.98
3: H23-O1-C2-N3 -42°; O1-C2-N3-C4 -72°; C2-N3-C4-C5 171°; N3-C4-C5-C6 62°; O1-C2-C17-C18 5° | 14.48
4: H23-O1-C2-N3 133°; O1-C2-N3-C4 75°; C2-N3-C4-C5 -63°; N3-C4-C5-C6 90°; O1-C2-C17-C18 169°; hydrogen bond O1-H···N22 1.93 Å | 16.25

**O[C@H](NC[C@@H]1CCO[C@H]2[C@@H]3CCC[C@H]3N[C@H]12)c1ccccn1**

1: H23-O1-C2-N3 115°; O1-C2-N3-C4 -54°; C2-N3-C4-C5 -177°; N3-C4-C5-C6 -166°; O1-C2-C17-C18 -174°; hydrogen bond O1-H···N22 1.96 Å; hydrogen bond N15-H···N3 2.16 Å | 0.00
2: H23-O1-C2-N3 127°; O1-C2-N3-C4 62°; C2-N3-C4-C5 -153°; N3-C4-C5-C6 -157°; O1-C2-C17-C18 175°; hydrogen bond O1-H···N22 1.93 Å; hydrogen bond N15-H···O1 2.27 Å | 10.33
3: H23-O1-C2-N3 119°; O1-C2-N3-C4 62°; C2-N3-C4-C5 -177°; N3-C4-C5-C6 72°; O1-C2-C17-C18 -178°; hydrogen bond O1-H···N22 1.95 Å | 13.55